**Calculated conformers (isolated molecules, atoms numbered as in the SMILES, hydrogens last, from a machine-learned potential, ±0.1 kcal/mol)**

**FC(F)OC[C@@H]1C[C@H](C(F)(F)F)CNCO1**

conformer  shape                                                                    energy above the lowest (kcal/mol)
1          F1-C2-O4-C5 -59°; C2-O4-C5-C6 -178°; O4-C5-C6-C7 60°; C7-C8-C9-F10 -60°  0.00
2          F1-C2-O4-C5 -60°; C2-O4-C5-C6 178°; O4-C5-C6-C7 -58°; C7-C8-C9-F10 -60°  0.34
3          F1-C2-O4-C5 57°; C2-O4-C5-C6 -102°; O4-C5-C6-C7 -52°; C7-C8-C9-F10 60°   0.86
4          F1-C2-O4-C5 59°; C2-O4-C5-C6 -177°; O4-C5-C6-C7 -170°; C7-C8-C9-F10 60°  0.87
5          F1-C2-O4-C5 69°; C2-O4-C5-C6 167°; O4-C5-C6-C7 60°; C7-C8-C9-F10 -60°    1.09

**C(=C/C1CC1)/C1CC1**

conformer  shape                                energy above the lowest (kcal/mol)
1          C1-C2-C3-C4 -150°; C2-C1-C6-C7 145°  0.00
2          C1-C2-C3-C4 -140°; C2-C1-C6-C7 52°   1.34

**C(=C\C1CC1)/C1CC1**

conformer  shape                               energy above the lowest (kcal/mol)
1          C1-C2-C3-C4 -145°; C2-C1-C6-C7 94°  0.00
2          C1-C2-C3-C4 -20°; C2-C1-C6-C7 -21°  1.13
3          C1-C2-C3-C4 94°; C2-C1-C6-C7 -93°   1.15
4          C1-C2-C3-C4 83°; C2-C1-C6-C7 15°    1.24

**NC(=O)c1cccc2cc(C=O)[nH]c12**

conformer  shape                                                                                      energy above the lowest (kcal/mol)
1          H15-N1-C2-O3 161°; N1-C2-C4-C5 -9°; C9-C10-C11-O12 -180°; hydrogen bond N13-H···O3 2.14 Å  0.00
2          H15-N1-C2-O3 164°; N1-C2-C4-C5 -9°; C9-C10-C11-O12 1°; hydrogen bond N13-H···O3 2.09 Å     2.43
3          H15-N1-C2-O3 -150°; N1-C2-C4-C5 -154°; C9-C10-C11-O12 -180°                                3.43
4          H15-N1-C2-O3 -12°; N1-C2-C4-C5 -153°; C9-C10-C11-O12 0°                                    7.42